**Enthalpies of isomers, computed (isolated molecules, 298.15 K)**

C8H6N2O2 (±0.01 eV)

| isomer | ΔH relative to the lowest isomer listed (eV) |
| --- | --- |
| C#CC[C@@H]1C(=O)NC(=O)[C@@H]1C#N | 0.058 |
| C#CC[C@@H]1C(=O)NC(=O)[C@H]1C#N | 0.000 |

C10H19N3O3S (±0.03 eV)

| isomer | ΔH relative to the lowest isomer listed (eV) |
| --- | --- |
| CSCN(C)[C@@H]1CNC[C@H](/C(=N\O)C(=O)O)C1 | 1.506 |
| CCOCN(C)c1ccc(S(C)(=O)=O)n1CN | 1.085 |
| NS(=O)(=O)[C@@H]1[C@H]2CCNC[C@@H]2O[C@@H]2CCN[C@H]12 | 0.000 |